# Bond dissociation enthalpy by substituent (calculated, gas phase, 298.15 K, machine-learned potential, ±0.7 kcal/mol)

substituent: molecule, product, bond dissociation enthalpy (kcal/mol)
- formyl: O=CC(Cl)Cc1ccc(Cl)cc1, O=C[C](Cl)Cc1ccc(Cl)cc1 + [H], 85.1
- 4-cyanophenyl: N#Cc1ccc(C(Cl)Cc2ccc(Cl)cc2)cc1, N#Cc1ccc([C](Cl)Cc2ccc(Cl)cc2)cc1 + [H], 86.7
- trimethylsilyl: C[Si](C)(C)C(Cl)Cc1ccc(Cl)cc1, C[Si](C)(C)[C](Cl)Cc1ccc(Cl)cc1 + [H], 92.2
- mercapto: SC(Cl)Cc1ccc(Cl)cc1, S[C](Cl)Cc1ccc(Cl)cc1 + [H], 92.3
- cyclopropyl: Clc1ccc(CC(Cl)C2CC2)cc1, Cl[C](Cc1ccc(Cl)cc1)C1CC1 + [H], 94.9
- 2-hydroxyethyl: OCCC(Cl)Cc1ccc(Cl)cc1, OCC[C](Cl)Cc1ccc(Cl)cc1 + [H], 97.1
- H: ClCCc1ccc(Cl)cc1, Cl[CH]Cc1ccc(Cl)cc1 + [H], 98.1